## Proton affinities of N#Cc1cccc(CC[N+](=O)[O-])c1, calculated (isolated molecules, 298.15 K, from a machine-learned potential, ±2 kJ/mol)

{"ion_formed": "[NH+]#Cc1cccc(CC[N+](=O)[O-])c1", "atom": "N", "proton_affinity_kj_per_mol": 815.3}